Heats of reaction, calculated (gas phase, 298.15 K, from a machine-learned potential, ±0.7 kcal/mol)

reaction: reaction enthalpy (kcal/mol), Gibbs energy of reaction (kcal/mol)
- CC(=O)c1ncc(C=O)cn1 + [H][H] (hydrogen) = CC(=O)c1ncc(CO)cn1: -16.4, -8.0
- CC(=O)c1ncc(C=O)cn1 + NO (hydroxylamine) = CC(=O)c1ncc(C=NO)cn1 + O (water): -14.4, -13.0
- CC(=O)c1ncc(C=O)cn1 + ClCl (chlorine) = O=Cc1cnc(C(=O)CCl)nc1 + Cl (hydrogen chloride): -24.1, -23.4
- CC(=O)c1ncc(C=O)cn1 + C#N (hydrogen cyanide) = CC(=O)c1ncc(C(O)C#N)cn1: -8.7, 2.3